# Effects of one substituent (calculated, isolated molecules, 298.15 K, ±2 kJ/mol)

## Bond dissociation enthalpy

substituent	molecule	product	bond dissociation enthalpy (kJ/mol)
chloro	NC(C(=O)NCCl)c1cccs1	NC([C]=O)c1cccs1 + [NH]CCl	415
H	CNC(=O)C(N)c1cccs1	C[NH] + NC([C]=O)c1cccs1	417
phenoxy	NC(C(=O)NCOc1ccccc1)c1cccs1	NC([C]=O)c1cccs1 + [NH]COc1ccccc1	420
dimethylamino	CN(C)CNC(=O)C(N)c1cccs1	CN(C)C[NH] + NC([C]=O)c1cccs1	420
tert-butyl	CC(C)(C)CNC(=O)C(N)c1cccs1	CC(C)(C)C[NH] + NC([C]=O)c1cccs1	422
isopropenyl	C=C(C)CNC(=O)C(N)c1cccs1	C=C(C)C[NH] + NC([C]=O)c1cccs1	423

substituent	molecule	product	bond dissociation enthalpy (kJ/mol)
tert-butyl	C=CC(C)CC(C)(C)C	C=C[C](C)CC(C)(C)C + [H]	341
methylthio	C=CC(C)CSC	C=C[C](C)CSC + [H]	341
methylsulfonyl	C=CC(C)CS(C)(=O)=O	C=C[C](C)CS(C)(=O)=O + [H]	342
bromo	C=CC(C)CBr	C=C[C](C)CBr + [H]	343
carbamoyl	C=CC(C)CC(N)=O	C=C[C](C)CC(N)=O + [H]	344
dimethylamino	C=CC(C)CN(C)C	C=C[C](C)CN(C)C + [H]	345
acetyl	C=CC(C)CC(C)=O	C=C[C](C)CC(C)=O + [H]	346
aminomethyl	C=CC(C)CCN	C=C[C](C)CCN + [H]	347
isopropyl	C=CC(C)CC(C)C	C=C[C](C)CC(C)C + [H]	347
H	C=CC(C)C	C=C[C](C)C + [H]	347
trifluoromethyl	C=CC(C)CC(F)(F)F	C=C[C](C)CC(F)(F)F + [H]	347
mercapto	C=CC(C)CS	C=C[C](C)CS + [H]	348
phenyl	C=CC(C)Cc1ccccc1	C=C[C](C)Cc1ccccc1 + [H]	348
chloro	C=CC(C)CCl	C=C[C](C)CCl + [H]	348
ethyl	C=CC(C)CCC	C=C[C](C)CCC + [H]	348
vinyl	C=CCC(C)C=C	C=CC[C](C)C=C + [H]	349
methyl	C=CC(C)CC	C=C[C](C)CC + [H]	349
formyl	C=CC(C)CC=O	C=C[C](C)CC=O + [H]	349
benzyl	C=CC(C)CCc1ccccc1	C=C[C](C)CCc1ccccc1 + [H]	350
cyclopropyl	C=CC(C)CC1CC1	C=C[C](C)CC1CC1 + [H]	350
methoxycarbonyl	C=CC(C)CC(=O)OC	C=C[C](C)CC(=O)OC + [H]	351
hydroxymethyl	C=CC(C)CCO	C=C[C](C)CCO + [H]	351
carboxy	C=CC(C)CC(=O)O	C=C[C](C)CC(=O)O + [H]	352
fluoro	C=CC(C)CF	C=C[C](C)CF + [H]	352
acetoxy	C=CC(C)COC(C)=O	C=C[C](C)COC(C)=O + [H]	352
nitro	C=CC(C)C[N+](=O)[O-]	C=C[C](C)C[N+](=O)[O-] + [H]	352
ethynyl	C#CCC(C)C=C	C#CC[C](C)C=C + [H]	352
methoxy	C=CC(C)COC	C=C[C](C)COC + [H]	353
acetamido	C=CC(C)CNC(C)=O	C=C[C](C)CNC(C)=O + [H]	354
cyano	C=CC(C)CC#N	C=C[C](C)CC#N + [H]	354
hydroxy	C=CC(C)CO	C=C[C](C)CO + [H]	354
amino	C=CC(C)CN	C=C[C](C)CN + [H]	355

## Deprotonation enthalpy

substituent	molecule	product	deprotonation enthalpy (kJ/mol)
methylsulfonyl	CC(=O)COc1cccc(S(C)(=O)=O)c1	CC(=O)[CH-]Oc1cccc(S(C)(=O)=O)c1	1446
carboxy	CC(=O)COc1cccc(C(=O)O)c1	CC(=O)[CH-]Oc1cccc(C(=O)O)c1	1454
nitro	CC(=O)COc1cccc([N+](=O)[O-])c1	CC(=O)[CH-]Oc1cccc([N+](=O)[O-])c1	1456
cyano	CC(=O)COc1cccc(C#N)c1	CC(=O)[CH-]Oc1cccc(C#N)c1	1459
acetyl	CC(=O)COc1cccc(C(C)=O)c1	CC(=O)[CH-]Oc1cccc(C(C)=O)c1	1469
formyl	CC(=O)COc1cccc(C=O)c1	CC(=O)[CH-]Oc1cccc(C=O)c1	1470
trifluoromethyl	CC(=O)COc1cccc(C(F)(F)F)c1	CC(=O)[CH-]Oc1cccc(C(F)(F)F)c1	1471
carbamoyl	CC(=O)COc1cccc(C(N)=O)c1	CC(=O)[CH-]Oc1cccc(C(N)=O)c1	1473
hydroxymethyl	CC(=O)COc1cccc(CO)c1	CC(=O)[CH-]Oc1cccc(CO)c1	1474
bromo	CC(=O)COc1cccc(Br)c1	CC(=O)[CH-]Oc1cccc(Br)c1	1479
chloro	CC(=O)COc1cccc(Cl)c1	CC(=O)[CH-]Oc1cccc(Cl)c1	1481
methylthio	CSc1cccc(OCC(C)=O)c1	CSc1cccc(O[CH-]C(C)=O)c1	1484
mercapto	CC(=O)COc1cccc(S)c1	CC(=O)[CH-]Oc1cccc(S)c1	1484
methoxycarbonyl	COC(=O)c1cccc(OCC(C)=O)c1	COC(=O)c1cccc(O[CH-]C(C)=O)c1	1484
ethynyl	C#Cc1cccc(OCC(C)=O)c1	C#Cc1cccc(O[CH-]C(C)=O)c1	1486
phenyl	CC(=O)COc1cccc(-c2ccccc2)c1	CC(=O)[CH-]Oc1cccc(-c2ccccc2)c1	1486
fluoro	CC(=O)COc1cccc(F)c1	CC(=O)[CH-]Oc1cccc(F)c1	1486
acetoxy	CC(=O)COc1cccc(OC(C)=O)c1	CC(=O)[CH-]Oc1cccc(OC(C)=O)c1	1490
acetamido	CC(=O)COc1cccc(NC(C)=O)c1	CC(=O)[CH-]Oc1cccc(NC(C)=O)c1	1492
aminomethyl	CC(=O)COc1cccc(CN)c1	CC(=O)[CH-]Oc1cccc(CN)c1	1493
vinyl	C=Cc1cccc(OCC(C)=O)c1	C=Cc1cccc(O[CH-]C(C)=O)c1	1495
tert-butyl	CC(=O)COc1cccc(C(C)(C)C)c1	CC(=O)[CH-]Oc1cccc(C(C)(C)C)c1	1497
hydroxy	CC(=O)COc1cccc(O)c1	CC(=O)[CH-]Oc1cccc(O)c1	1497
dimethylamino	CC(=O)COc1cccc(N(C)C)c1	CC(=O)[CH-]Oc1cccc(N(C)C)c1	1499
cyclopropyl	CC(=O)COc1cccc(C2CC2)c1	CC(=O)[CH-]Oc1cccc(C2CC2)c1	1499
H	CC(=O)COc1ccccc1	CC(=O)[CH-]Oc1ccccc1	1499
amino	CC(=O)COc1cccc(N)c1	CC(=O)[CH-]Oc1cccc(N)c1	1500
methyl	CC(=O)COc1cccc(C)c1	CC(=O)[CH-]Oc1cccc(C)c1	1503
methoxy	COc1cccc(OCC(C)=O)c1	COc1cccc(O[CH-]C(C)=O)c1	1504
benzyl	CC(=O)COc1cccc(Cc2ccccc2)c1	CC(=O)[CH-]Oc1cccc(Cc2ccccc2)c1	1507
isopropyl	CC(=O)COc1cccc(C(C)C)c1	CC(=O)[CH-]Oc1cccc(C(C)C)c1	1510
ethyl	CCc1cccc(OCC(C)=O)c1	CCc1cccc(O[CH-]C(C)=O)c1	1511